Isomers (calculated, gas phase, 298.15 K)

**C11H16N4O4S (±4 kJ/mol)**

isomer,relative enthalpy (kJ/mol)
CC(=O)Nc1ccnc(NS(=O)(=O)[C@H]2NCCCO2)c1,0
O=C(NCS(=O)(=O)c1ccn[nH]1)[C@H]1CC[C@H]2NCO[C@H]21,76
CS(=O)(=O)/C(=N/c1cc(O)ncn1)[C@H]1CCN(CO)C1,78
O=S(=O)(Nc1nnc2c(n1)CCCO2)[C@H]1CCCOC1,122
C#CCCC(C)(C)[C@H](O)C(=O)n1nnc(S(C)(=O)=O)n1,355
C[C@H](c1snnc1[N+](=O)[O-])[C@H]1N[C@@H]2OCCCC[C@@H]2O1,388

**C9H16O (±0.8 kJ/mol)**

isomer,relative enthalpy (kJ/mol)
COC/C=C/CC1CCC1,0
COC/C=C\CC1CCC1,7